## Enthalpies of isomers, computed (gas phase, 298.15 K)

### C8H16O2Si (±0.9 kJ/mol)

isomer,relative enthalpy (kJ/mol)
CC(C)(C)/C=C/C(=O)OC[SiH3],0.0
CC(C)(C)/C=C\C(=O)OC[SiH3],22.1

### C14H14F2O (±1.1 kJ/mol)

isomer,relative enthalpy (kJ/mol)
COc1ccc([C@H]2C=C[C@H](C(F)F)C=C2)cc1,0.0
COc1ccc([C@H]2C=C[C@@H](C(F)F)C=C2)cc1,0.3

### C9H10F3NO3 (±1.1 kJ/mol)

isomer,relative enthalpy (kJ/mol)
O[C@H](COC(F)(F)F)[C@@H](O)c1ccncc1,0.0
O[C@@H](COC(F)(F)F)[C@@H](O)c1ccncc1,4.3

### C9H13NO (±0.9 kJ/mol)

isomer,relative enthalpy (kJ/mol)
N#C[C@@]12CCCC[C@@H]1COC2,0.0
N#C[C@@]12CCCC[C@H]1COC2,6.9

### C10H13N (±2 kJ/mol)

isomer,relative enthalpy (kJ/mol)
C=C(C)Cc1cccc(N)c1,0.0
C/N=C(\C)c1ccc(C)cc1,6.4
C=CCCCc1ccncc1,42.6
C=Cc1cccc(N(C)C)c1,65.8

### C11H14N2O (±3 kJ/mol)

isomer,relative enthalpy (kJ/mol)
NC(=O)N1CC[C@@H](c2ccccc2)C1,0.0
NC(=O)[C@@H]1CCN(c2ccccc2)C1,33.1
O=CN1CCN(c2ccccc2)CC1,90.0
C=CCNC(=O)[C@@H](N)c1ccccc1,93.2
C=CCOC(=N)Cc1ccc(N)cc1,144.4
CN(C)COCc1ccc(C#N)cc1,179.7

### C14H21N3O3S (±1.3 kJ/mol)

isomer,relative enthalpy (kJ/mol)
CO[C@@]12CCN[C@@H]1CCC[C@H]2S(=O)(=O)Nc1ccncc1,0.0
CO[C@@]12CCN[C@H]1CCC[C@H]2S(=O)(=O)Nc1ccncc1,2.3
CO[C@@]12CCN[C@H]1CCC[C@@H]2S(=O)(=O)Nc1ccncc1,8.3
CO[C@@]12CCN[C@@H]1CCC[C@@H]2S(=O)(=O)Nc1ccncc1,15.8

### C5H7ClO (±0.7 kJ/mol)

isomer,relative enthalpy (kJ/mol)
C=C(C)[C@@H]1O[C@H]1Cl,0.0
C=C(C)[C@@H]1O[C@@H]1Cl,3.9